**Conformers, computed (gas phase, atoms numbered as in the SMILES, hydrogens last, ±0.1 kcal/mol)**

CN(CCC#N)C(=O)C[SiH3]

conformer	shape	ΔE (kcal/mol)
1	C1-N2-C3-C4 104°; N2-C3-C4-C5 -59°; C1-N2-C7-O8 -179°; N2-C7-C9-Si10 173°	0.00
2	C1-N2-C3-C4 97°; N2-C3-C4-C5 -59°; C1-N2-C7-O8 -174°; N2-C7-C9-Si10 89°	0.03
3	C1-N2-C3-C4 103°; N2-C3-C4-C5 -60°; C1-N2-C7-O8 -179°; N2-C7-C9-Si10 -91°	0.05
4	C1-N2-C3-C4 -95°; N2-C3-C4-C5 177°; C1-N2-C7-O8 174°; N2-C7-C9-Si10 -177°	1.62
5	C1-N2-C3-C4 99°; N2-C3-C4-C5 -176°; C1-N2-C7-O8 -177°; N2-C7-C9-Si10 -91°	1.64

CN(CCC(=O)O)C(=O)CCO

conformer	shape	ΔE (kcal/mol)
1	C1-N2-C3-C4 -106°; N2-C3-C4-C5 67°; C3-C4-C5-O6 8°; C4-C5-O7-H20 -179°; C1-N2-C8-O9 180°; hydrogen bond O12-H···O9 2.06 Å	0.00
2	C1-N2-C3-C4 -69°; N2-C3-C4-C5 -56°; C3-C4-C5-O6 -93°; C4-C5-O7-H20 -163°; C1-N2-C8-O9 175°; hydrogen bond O7-H···O12 2.11 Å; hydrogen bond O12-H···O9 2.14 Å	1.10
3	C1-N2-C3-C4 -78°; N2-C3-C4-C5 -180°; C3-C4-C5-O6 1°; C4-C5-O7-H20 -180°; C1-N2-C8-O9 -3°; hydrogen bond O12-H···O9 2.07 Å	1.82
4	C1-N2-C3-C4 -81°; N2-C3-C4-C5 180°; C3-C4-C5-O6 -1°; C4-C5-O7-H20 -180°; C1-N2-C8-O9 -2°; hydrogen bond O12-H···O9 2.05 Å	1.94
5	C1-N2-C3-C4 -74°; N2-C3-C4-C5 180°; C3-C4-C5-O6 1°; C4-C5-O7-H20 -180°; C1-N2-C8-O9 -3°; hydrogen bond O12-H···O9 2.06 Å	1.95

CN(CCC(=O)O)C(=O)C[N+](=O)[O-]

conformer	shape	ΔE (kcal/mol)
1	C1-N2-C3-C4 -103°; N2-C3-C4-C5 69°; C3-C4-C5-O6 14°; C4-C5-O7-H21 -179°; C1-N2-C8-O9 178°	0.00
2	C1-N2-C3-C4 -105°; N2-C3-C4-C5 68°; C3-C4-C5-O6 4°; C4-C5-O7-H21 -179°; C1-N2-C8-O9 178°	0.36
3	C1-N2-C3-C4 -89°; N2-C3-C4-C5 177°; C3-C4-C5-O6 -4°; C4-C5-O7-H21 180°; C1-N2-C8-O9 172°	0.73
4	C1-N2-C3-C4 65°; N2-C3-C4-C5 52°; C3-C4-C5-O6 -82°; C4-C5-O7-H21 -173°; C1-N2-C8-O9 -167°	1.14
5	C1-N2-C3-C4 -67°; N2-C3-C4-C5 -54°; C3-C4-C5-O6 81°; C4-C5-O7-H21 174°; C1-N2-C8-O9 167°	1.61